# (AgCl)24 clusters by shape (±1.7 kJ/mol), calculated

| shape | neighbours per atom | length × width × height (Å) | energy above the lowest of the shapes tried (kJ/mol) |
| --- | --- | --- | --- |
| irregular | 3.7 | 9.7 × 9.6 × 7.4 | 0 |
| stack of 4 rings of 12 atoms | 3.5 | 9.5 × 9.4 × 8.9 | 282 |
| stack of 8 rings of 6 atoms | 3.8 | 19.0 × 5.7 × 4.9 | 104 |

Lowest (Å):
Ag 0.843 -0.053 0.604
Cl -0.476 -0.425 2.544
Ag 0.628 -0.162 4.850
Cl 0.198 -0.041 7.496
Cl -1.344 3.033 0.000
Ag -0.260 2.284 2.198
Cl -0.307 2.430 4.779
Ag -0.361 2.328 7.680
Ag -0.555 5.337 0.026
Cl 0.542 5.067 2.606
Ag -0.355 5.150 5.155
Cl -1.018 4.692 7.647
Cl 0.007 7.678 -0.091
Ag 0.157 7.836 2.464
Cl -0.848 7.760 4.776
Ag 0.853 7.733 6.450
Cl 1.920 0.490 -1.486
Ag 3.344 0.321 3.579
Cl 2.827 -1.443 5.198
Ag 2.675 0.058 7.534
Ag 1.084 2.805 -0.613
Cl 2.596 1.955 1.893
Ag 2.011 2.587 5.667
Cl 2.399 2.986 8.358
Cl 2.669 4.741 -0.556
Ag 2.971 4.666 2.281
Cl 2.490 5.409 5.535
Ag 1.376 5.307 8.269
Ag 2.557 7.270 0.320
Cl 2.540 8.995 2.348
Ag 2.867 7.287 4.013
Cl 2.286 7.698 8.405
Ag 3.906 1.646 -0.655
Cl 6.031 -0.206 3.200
Ag 5.524 -0.156 5.604
Cl 5.115 0.063 8.028
Cl 6.104 2.559 -0.342
Ag 5.713 2.053 2.264
Cl 4.444 2.448 5.176
Ag 5.014 2.588 7.905
Ag 5.414 4.934 -0.230
Cl 5.440 4.593 2.605
Ag 5.397 5.025 5.217
Cl 6.104 4.834 7.724
Cl 5.164 7.399 -0.066
Ag 5.345 7.548 2.349
Cl 5.455 7.614 4.766
Ag 4.173 6.275 7.744

* * *

# (KF)5 clusters by shape (machine-learned potential, ±0.4 kcal/mol)

| shape | neighbours per atom | length × width × height (Å) | energy above the lowest (kcal/mol) |
| --- | --- | --- | --- |
| flat sheet | 2.6 | 9.7 × 2.6 × 0.0 | 13.0 |
| irregular | 3.0 | 4.6 × 4.4 × 2.8 | 0.0 |
| flat ring | 2.0 | 7.6 × 7.4 × 0.1 | 26.8 |

Lowest (Å):
F (0.50, 2.36, -0.51); K (-1.90, 2.03, -0.35); F (-1.89, 0.48, -2.24); K (0.57, -0.04, -1.36); F (-0.78, -2.31, -0.96); K (-2.51, -1.77, -2.44); F (1.67, -0.60, 0.86); F (-1.25, 0.61, 1.58); K (1.06, 1.58, 1.70); K (-0.41, -1.73, 1.39)

* * *

# (ZnO)24 clusters by shape (±1.7 kJ/mol)

shape,neighbours per atom,length × width × height (Å),energy above the lowest of the shapes tried (kJ/mol)
stack of 4 rings of 12 atoms,3.5,7.5 × 7.5 × 6.1,168
stack of 6 rings of 8 atoms,3.7,9.9 × 5.0 × 5.0,6
block of 3 × 4 × 4 atoms,4.3,6.3 × 6.3 × 4.4,0
stack of 8 rings of 6 atoms,3.8,13.7 × 4.3 × 3.7,22

Lowest (Å):
atom,x,y,z
Zn,0.011,0.017,0.036
O,-0.201,-0.238,1.925
Zn,-0.107,-0.163,3.931
O,-0.017,-0.114,5.883
O,-0.209,1.903,-0.226
Zn,-0.234,1.870,1.881
O,-0.280,1.876,3.882
Zn,-0.113,1.838,5.922
Zn,-0.120,3.909,-0.163
O,-0.285,3.870,1.877
Zn,-0.240,3.877,3.878
O,-0.213,3.844,5.987
O,-0.037,5.862,-0.124
Zn,-0.126,5.911,1.829
O,-0.222,5.984,3.835
Zn,-0.007,5.732,5.723
O,1.932,-0.215,-0.203
Zn,1.931,-0.249,1.902
O,1.931,-0.272,3.844
Zn,1.932,-0.156,5.931
Zn,1.925,1.887,-0.245
O,1.925,1.848,1.853
Zn,1.924,1.858,3.907
O,1.925,1.932,6.037
O,1.919,3.827,-0.279
Zn,1.918,3.902,1.852
O,1.918,3.912,3.907
Zn,1.919,3.873,6.005
Zn,1.912,5.916,-0.172
O,1.911,6.033,1.916
Zn,1.912,6.010,3.857
O,1.913,5.977,5.960
Zn,3.851,0.029,0.036
O,4.063,-0.226,1.924
Zn,3.969,-0.151,3.930
O,3.880,-0.102,5.883
O,4.059,1.916,-0.225
Zn,4.083,1.884,1.881
O,4.129,1.889,3.881
Zn,3.964,1.851,5.921
Zn,3.956,3.922,-0.162
O,4.121,3.885,1.877
Zn,4.076,3.890,3.877
O,4.052,3.858,5.985
O,3.860,5.875,-0.124
Zn,3.949,5.924,1.829
O,4.045,5.998,3.835
Zn,3.833,5.744,5.722

* * *

# (ZnS)8 clusters by shape (from a machine-learned potential, ±0.017 eV)

shape: block of 2 × 2 × 4 atoms, stack of 2 rings of 8 atoms, hollow cage
neighbours per atom: 3.5, 3.0, 3.0
length × width × height (Å): 7.0 × 2.9 × 2.9, 5.7 × 5.7 × 2.8, 6.1 × 4.0 × 4.0
energy above the lowest (eV): 2.23, 0.97, 0.00

Lowest (Å):
16
Zn8S8
S       0.252      3.033      0.602
Zn     -0.227     -3.299     -0.660
S      -0.125      0.679      3.359
Zn      0.210     -1.554     -2.708
S      -2.614     -0.036      0.886
S       2.683      0.432      0.233
S      -0.386      0.630     -2.557
S      -1.827     -2.613     -2.092
Zn      1.915     -1.663      0.093
Zn     -1.888     -0.514     -1.174
Zn     -0.820     -1.037      2.008
S       0.413     -2.822      1.465
Zn     -1.288      1.684      1.547
Zn      0.888      1.421     -0.897
S       1.798     -2.896     -1.835
Zn      1.403      1.372      1.854